Calculated electron affinities of radicals (isolated molecules, 298.15 K, ±3 kJ/mol)

radical: anion, electron affinity (kJ/mol)
- [CH2]C(=O)NC(F)(F)n1nc(C(F)=NO)c2c(C(=O)O)cccc21: [CH2-]C(=O)NC(F)(F)n1nc(C(F)=NO)c2c(C(=O)O)cccc21, 244.4
- CC(=O)[N]C(F)(F)n1nc(C(F)=NO)c2c(C(=O)O)cccc21: CC(=O)[N-]C(F)(F)n1nc(C(F)=NO)c2c(C(=O)O)cccc21, 410.7
- CC(=O)NC(F)(F)n1nc(C(F)=N[O])c2c(C(=O)O)cccc21: CC(=O)NC(F)(F)n1nc(C(F)=N[O-])c2c(C(=O)O)cccc21, 276.2
- CC(=O)NC(F)(F)n1nc(C(F)=NO)c2c(C([O])=O)cccc21: CC(=O)NC(F)(F)n1nc(C(F)=NO)c2c(C(=O)[O-])cccc21, 425.1
- [CH2]C(=O)NC(N)ON=Cc1cc(F)cn1P(C)C: [CH2-]C(=O)NC(N)ON=Cc1cc(F)cn1P(C)C, 201.4
- CC(=O)[N]C(N)ON=Cc1cc(F)cn1P(C)C: CC(=O)[N-]C(N)ON=Cc1cc(F)cn1P(C)C, 312.5